Bond strengths, computed (isolated molecules, 298.15 K, some bonds left out, ±0.5 kcal/mol)

O=CNNc1nnon1:

bond: radicals formed, bond dissociation enthalpy (kcal/mol)
C-N: [CH]=O (formyl radical) + [NH]Nc1nnon1, 76.4
N-H: O=CN[N]c1nnon1 + [H] (hydrogen atom), 79.1
N-H: O=C[N]Nc1nnon1 + [H] (hydrogen atom), 84.3
C-N: [NH]NC=O + [c]1nnon1, 92.8
C-H: O=[C]NNc1nnon1 + [H] (hydrogen atom), 95.3

O=CNc1nnc(Br)[nH]1:

C-N: [CH]=O (formyl radical) + [NH]c1nnc(Br)[nH]1, 84.3
C-Br: O=CNc1nn[c][nH]1 + [Br] (bromine atom), 84.5
N-H: O=CNC1=NN=C(Br)[N]1 + [H] (hydrogen atom), 92.0
C-H: O=[C]Nc1nnc(Br)[nH]1 + [H] (hydrogen atom), 97.3
N-H: O=C[N]c1nnc(Br)[nH]1 + [H] (hydrogen atom), 97.9
C-N: [NH]C=O + Brc1nn[c][nH]1, 122.3

O=CNc1nnno1:

C-N: [CH]=O (formyl radical) + [NH]c1nnno1, 89.9
C-H: O=[C]Nc1nnno1 + [H] (hydrogen atom), 97.0
N-H: O=C[N]c1nnno1 + [H] (hydrogen atom), 110.1

O=COB(O)c1nc(Cl)ns1:

C-Cl: O=COB(O)c1n[c]ns1 + [Cl] (chlorine atom), 95.9
C-H: O=[C]OB(O)c1nc(Cl)ns1 + [H] (hydrogen atom), 101.2
C-O: [CH]=O (formyl radical) + [O]B(O)c1nc(Cl)ns1, 104.4
O-H: [O]B(OC=O)c1nc(Cl)ns1 + [H] (hydrogen atom), 118.8
C-B: O=CO[B]O + Clc1n[c]sn1, 123.2
B-O: [O]C=O + O[B]c1nc(Cl)ns1, 139.7
B-O: O=CO[B]c1nc(Cl)ns1 + [OH] (hydroxyl radical), 155.2

O=COC1CCCC1:

C-O: [O]C=O + [CH]1CCCC1, 90.9
C-H: O=COC1C[CH]CC1 + [H] (hydrogen atom), 96.6
C-H: O=COC1[CH]CCC1 + [H] (hydrogen atom), 96.8
C-H: O=CO[C]1CCCC1 + [H] (hydrogen atom), 97.7
C-H: O=[C]OC1CCCC1 + [H] (hydrogen atom), 98.4
C-O: [CH]=O (formyl radical) + [O]C1CCCC1, 99.5

O=COC1NC(F)NC1C(F)F:

C-C: O=COC1[CH]NC(F)N1 + F[CH]F, 88.1
C-O: [O]C=O + FC1N[CH]C(C(F)F)N1, 89.0
C-H: O=COC1NC(F)N[C]1C(F)F + [H] (hydrogen atom), 93.5
C-H: O=CO[C]1NC(F)NC1C(F)F + [H] (hydrogen atom), 97.6
C-H: O=COC1N[C](F)NC1C(F)F + [H] (hydrogen atom), 98.8
C-H: O=[C]OC1NC(F)NC1C(F)F + [H] (hydrogen atom), 99.1
C-O: [CH]=O (formyl radical) + [O]C1NC(F)NC1C(F)F, 101.1
N-H: O=COC1NC(F)[N]C1C(F)F + [H] (hydrogen atom), 102.8
C-H: O=COC1NC(F)NC1[C](F)F + [H] (hydrogen atom), 104.3
N-H: O=COC1[N]C(F)NC1C(F)F + [H] (hydrogen atom), 105.9
C-F: O=COC1N[CH]NC1C(F)F + [F] (fluorine atom), 117.1
C-F: O=COC1NC(F)NC1[CH]F + [F] (fluorine atom), 121.8

O=CONC1CCSC1:

N-O: [O]C=O + [NH]C1CCSC1, 59.2
C-O: [CH]=O (formyl radical) + [O]NC1CCSC1, 67.5
C-N: [NH]OC=O + [CH]1CCSC1, 74.8
N-H: O=CO[N]C1CCSC1 + [H] (hydrogen atom), 86.3
C-H: O=CONC1[CH]SCC1 + [H] (hydrogen atom), 89.0
C-H: O=CONC1C[CH]SC1 + [H] (hydrogen atom), 90.7
C-H: O=CON[C]1CCSC1 + [H] (hydrogen atom), 95.4
C-H: O=CONC1[CH]CSC1 + [H] (hydrogen atom), 97.6
C-H: O=[C]ONC1CCSC1 + [H] (hydrogen atom), 98.1

O=COc1c[nH]cn1:

C-O: [CH]=O (formyl radical) + [O]c1c[nH]cn1, 71.6
N-H: O=COC1=C[N]C=N1 + [H] (hydrogen atom), 92.6
C-H: O=[C]Oc1c[nH]cn1 + [H] (hydrogen atom), 99.5
C-O: [O]C=O + [c]1c[nH]cn1, 108.2
C-H: O=COc1c[nH][c]n1 + [H] (hydrogen atom), 117.7
C-H: O=COc1[c][nH]cn1 + [H] (hydrogen atom), 122.0